Isomers, calculated (gas phase, 298.15 K):

C13H15Br (±0.6 kcal/mol)

isomer: enthalpy above the lowest of these (kcal/mol)
- C=C[C@@H](Br)C[C@@H](C=C)c1ccccc1: 0.0
- CC#CCC[C@@H](Br)c1ccc(C)cc1: 4.9
- CC#C[C@@H](Br)CCCc1ccccc1: 9.8

C14H16F2N2O2S (±0.3 kcal/mol)

- C#C[C@@]1(O)COCN1[C@H](CC[C@@H]1Cc2scnc21)C(F)F: 0.0
- C#C[C@@]1(O)COCN1[C@@H](CC[C@H]1Cc2scnc21)C(F)F: 1.1
- C#C[C@@]1(O)COCN1[C@H](CC[C@H]1Cc2scnc21)C(F)F: 1.3
- C#C[C@@]1(O)COCN1[C@@H](CC[C@@H]1Cc2scnc21)C(F)F: 1.9

C15H11N3 (±0.3 kcal/mol)

- C(=N\c1cccc2ncncc12)/c1ccccc1: 0.0
- C(=N/c1cccc2ncncc12)/c1ccccc1: 4.7

C12H13NO3 (±0.3 kcal/mol)

- N#Cc1ccc([C@@H](O)[C@@H](O)C[C@@H]2CO2)cc1: 0.0
- N#Cc1ccc([C@@H](O)[C@H](O)C[C@H]2CO2)cc1: 0.4
- N#Cc1ccc([C@@H](O)[C@H](O)C[C@@H]2CO2)cc1: 0.6
- N#Cc1ccc([C@@H](O)[C@@H](O)C[C@H]2CO2)cc1: 1.9

C16H13N3O3 (±0.9 kcal/mol)

- O=C(OCCOc1ccncn1)c1ccc2ccncc2c1: 0.0
- O=C(Oc1ccc2cccnc2c1)c1coc2c1CNCN2: 18.4

C7H8S (±0.18 kcal/mol)

- C#C/C=C\C=C/SC: 0.0
- C#C/C=C\C=C\SC: 0.0
- C#C/C=C/C=C/SC: 0.3
- C#C/C=C/C=C\SC: 0.3

C9H10BrF3O2 (±0.2 kcal/mol)

- CC(=O)[C@@H]1C[C@@H]2[C@H](Br)C[C@@]21OC(F)(F)F: 0.0
- CC(=O)[C@@H]1C[C@H]2[C@@H](Br)C[C@@]12OC(F)(F)F: 0.7
- CC(=O)[C@@H]1C[C@H]2[C@H](Br)C[C@@]12OC(F)(F)F: 2.1

C5H7N3O2S (±0.2 kcal/mol)

- O/N=C/OCCc1nncs1: 0.0
- O/N=C\OCCc1nncs1: 2.0